Calculated positions (Å), relaxed molecules. Atoms in the order of the SMILES, hydrogens last

C/N=C(\CCCO)Cc1ccccc1

31
C/N=C(\CCCO)Cc1ccccc1
C 2.34 1.64 2.13
N 2.03 0.31 1.63
C 1.62 0.15 0.44
C 1.37 1.24 -0.60
C 0.32 2.30 -0.25
C -1.08 1.76 -0.03
O -1.64 1.21 -1.22
C 1.42 -1.28 -0.02
C -0.02 -1.63 -0.28
C -0.49 -1.90 -1.56
C -1.83 -2.22 -1.78
C -2.71 -2.29 -0.71
C -2.25 -2.03 0.58
C -0.92 -1.71 0.79
H 2.64 2.35 1.35
H 3.14 1.56 2.85
H 1.47 2.06 2.65
H 2.32 1.73 -0.79
H 1.08 0.76 -1.53
H 0.61 2.85 0.65
H 0.28 3.02 -1.07
H -1.73 2.58 0.26
H -1.09 1.02 0.77
H -1.44 0.27 -1.25
H 1.99 -1.43 -0.94
H 1.83 -1.92 0.75
H 0.19 -1.85 -2.40
H -2.18 -2.42 -2.78
H -3.75 -2.54 -0.87
H -2.93 -2.08 1.42
H -0.56 -1.51 1.80

C=C(CO/C=C/c1ccc(OC)cc1)C(F)F

31
C=C(CO/C=C/c1ccc(OC)cc1)C(F)F
C -1.05 0.19 -3.72
C -2.20 0.16 -3.06
C -2.68 -1.01 -2.24
O -1.69 -1.99 -2.04
C -0.77 -1.75 -1.07
C -0.64 -0.65 -0.32
C 0.37 -0.50 0.74
C 0.99 -1.59 1.37
C 1.95 -1.41 2.34
C 2.32 -0.12 2.74
O 3.26 -0.04 3.71
C 3.64 1.26 4.13
C 1.70 0.98 2.14
C 0.74 0.77 1.15
C -3.11 1.34 -3.10
F -4.37 0.97 -3.47
F -3.23 1.88 -1.85
H -0.77 1.06 -4.30
H -0.36 -0.64 -3.68
H -3.06 -0.66 -1.28
H -3.49 -1.50 -2.76
H -0.11 -2.61 -0.97
H -1.27 0.21 -0.50
H 0.70 -2.60 1.11
H 2.42 -2.25 2.83
H 4.06 1.83 3.30
H 2.79 1.80 4.55
H 4.39 1.12 4.90
H 1.95 1.99 2.43
H 0.26 1.63 0.70
H -2.77 2.13 -3.77